Calculated proton affinities of SC1COO1 (gas phase, 298.15 K, from a machine-learned potential, ±1.7 kJ/mol):

ion formed: atom; proton affinity (kJ/mol)
[SH2+]C1COO1: S; 747
SC1C[OH+]O1: O; 731